Tautomers, calculated (gas phase, 298.15 K, ±0.016 eV):

tautomer A: tautomer B | ΔH (A to B) (eV) | ΔG (A to B) (eV)
C#CC=C(O)N=[N+]=[N-]: C#CCC(=O)N=[N+]=[N-] | -0.475 | -0.490